# Computed torsional energies of C=CCC1=CC(=O)C=CC1=O (gas phase, the rest relaxed at each angle, atoms numbered as in the SMILES, hydrogens last, ±0.4 kJ/mol)

C1-C2-C3-C4 angle (degrees)  energy (kJ/mol)
0                            3
60                           6
120                          0
180                          11
240                          0
300                          6